## Computed effects of one substituent (gas phase, 298.15 K, from a machine-learned potential, ±0.5 kcal/mol)

### Addition of hydrogen cyanide to the carbonyl group with C#N

substituent	molecule	product	reaction enthalpy (kcal/mol)
benzyl	O=C(O)CCC(=O)Cc1ccccc1	N#CC(O)(CCC(=O)O)Cc1ccccc1	-11.8
carboxy	O=C(O)CCC(=O)C(=O)O	N#CC(O)(CCC(=O)O)C(=O)O	-11.2
2-hydroxyethyl	O=C(O)CCC(=O)CCO	N#CC(O)(CCO)CCC(=O)O	-11.8
4-chlorophenyl	O=C(O)CCC(=O)c1ccc(Cl)cc1	N#CC(O)(CCC(=O)O)c1ccc(Cl)cc1	-8.5
methyl	CC(=O)CCC(=O)O	CC(O)(C#N)CCC(=O)O	-11.1
H	O=CCCC(=O)O	N#CC(O)CCC(=O)O	-14.1

### Bond dissociation enthalpy

substituent	molecule	product	bond dissociation enthalpy (kcal/mol)
methoxycarbonyl	COC(=O)N1CCN(CN)CC1	COC(=O)N1[CH]CN(CN)CC1 + [H]	94.2
methoxy	CON1CCN(CN)CC1	CON1[CH]CN(CN)CC1 + [H]	96.2
tert-butyl	CC(C)(C)N1CCN(CN)CC1	CC(C)(C)N1[CH]CN(CN)CC1 + [H]	92.1
amino	NCN1CCN(N)CC1	NCN1C[CH]N(N)CC1 + [H]	94.1
acetyl	CC(=O)N1CCN(CN)CC1	CC(=O)N1[CH]CN(CN)CC1 + [H]	93.1
nitro	NCN1CCN([N+](=O)[O-])CC1	NCN1C[CH]N([N+](=O)[O-])CC1 + [H]	94.2
methylsulfonyl	CS(=O)(=O)N1CCN(CN)CC1	CS(=O)(=O)N1[CH]CN(CN)CC1 + [H]	95.7
dimethylamino	CN(C)N1CCN(CN)CC1	CN(C)N1[CH]CN(CN)CC1 + [H]	93.2

### Deprotonation enthalpy

substituent	molecule	product	deprotonation enthalpy (kcal/mol)
methyl	CCC(N)C(N)=O	CCC([NH-])C(N)=O	378.8
H	CC(N)C(N)=O	CC([NH-])C(N)=O	380.5
bromo	NC(=O)C(N)CBr	[NH-]C(CBr)C(N)=O	372.5
4-cyanophenyl	N#Cc1ccc(CC(N)C(N)=O)cc1	N#Cc1ccc(CC([NH-])C(N)=O)cc1	367.8
cyanomethyl	N#CCCC(N)C(N)=O	N#CCCC([NH-])C(N)=O	367.4
dimethylamino	CN(C)CC(N)C(N)=O	CN(C)CC([NH-])C(N)=O	380.6
aminomethyl	NCCC(N)C(N)=O	[NH-]C(CCN)C(N)=O	375.5